Enthalpies of homolysis, calculated (isolated molecules, 298.15 K, some bonds left out, ±0.5 kcal/mol):

C=COC(C#CC)C=CB(O)O:

bond: radicals formed, enthalpy of homolysis (kcal/mol)
- C-O: [CH]=C (vinyl radical) + CC#CC([O])C=CB(O)O, 101.1
- C-O: C=C[O] + CC#C[CH]C=CB(O)O, 39.6
- C-C: C=CO[CH]C=CB(O)O + [C]#CC, 101.9
- C-C: [C]#CC(C=CB(O)O)OC=C + [CH3] (methyl radical), 126.5
- C-C: C=CO[CH]C#CC + [CH]=CB(O)O, 85.4
- C-B: [CH]=CC(C#CC)OC=C + O[B]O, 116.4
- B-O: C=COC(C#CC)C=C[B]O + [OH] (hydroxyl radical), 148.0
- C-H: [CH]=COC(C#CC)C=CB(O)O + [H] (hydrogen atom), 113.1
- C-H: C=[C]OC(C#CC)C=CB(O)O + [H] (hydrogen atom), 109.8
- C-H: C=CO[C](C#CC)C=CB(O)O + [H] (hydrogen atom), 72.2
- C-H: [CH2]C#CC(C=CB(O)O)OC=C + [H] (hydrogen atom), 91.2
- C-H: C=COC([C]=CB(O)O)C#CC + [H] (hydrogen atom), 107.8
- C-H: C=COC(C#CC)C=[C]B(O)O + [H] (hydrogen atom), 104.0
- O-H: C=COC(C#CC)C=CB([O])O + [H] (hydrogen atom), 115.2

NC(CO)C1CC1F:

- C-N: [NH2] (amino radical) + OC[CH]C1CC1F, 86.9
- C-C: N[CH]C1CC1F + [CH2]O, 81.2
- C-O: [CH2]C(N)C1CC1F + [OH] (hydroxyl radical), 97.1
- C-C: N[CH]CO + FC1[CH]C1, 93.1
- C-F: NC(CO)C1[CH]C1 + [F] (fluorine atom), 119.3
- N-H: [NH]C(CO)C1CC1F + [H] (hydrogen atom), 101.4
- C-H: N[C](CO)C1CC1F + [H] (hydrogen atom), 91.0
- C-H: NC([CH]O)C1CC1F + [H] (hydrogen atom), 93.9
- O-H: NC(C[O])C1CC1F + [H] (hydrogen atom), 106.5
- C-H: NC(CO)[C]1CC1F + [H] (hydrogen atom), 106.3
- C-H: NC(CO)C1[CH]C1F + [H] (hydrogen atom), 108.8
- C-H: NC(CO)C1C[C]1F + [H] (hydrogen atom), 107.1

N#CC(CC(F)F)N=O:

- C-C: [C]#N + O=N[CH]CC(F)F, 83.4
- C-C: N#C[CH]N=O + [CH2]C(F)F, 59.9
- C-F: N#CC(C[CH]F)N=O + [F] (fluorine atom), 119.9
- C-N: N#C[CH]CC(F)F + [N]=O, 26.9
- C-H: N#C[C](CC(F)F)N=O + [H] (hydrogen atom), 68.1
- C-H: N#CC(C[C](F)F)N=O + [H] (hydrogen atom), 102.3

CC(=O)NCC(=O)CS(C)(=O)=O:

- C-C: [CH3] (methyl radical) + CS(=O)(=O)CC(=O)CN[C]=O, 90.4
- C-N: C[C]=O (acetyl radical) + CS(=O)(=O)CC(=O)C[NH], 98.4
- C-N: CC([NH])=O + [CH2]C(=O)CS(C)(=O)=O, 91.5
- C-C: [CH2]NC(C)=O + CS(=O)(=O)C[C]=O, 82.7
- C-C: CC(=O)NC[C]=O + [CH2]S(C)(=O)=O, 88.9
- C-S: [CH2]C(=O)CNC(C)=O + C[S](=O)=O, 65.5
- C-S: CC(=O)NCC(=O)C[S](=O)=O + [CH3] (methyl radical), 74.8
- C-H: [CH2]C(=O)NCC(=O)CS(C)(=O)=O + [H] (hydrogen atom), 98.5
- N-H: CC(=O)[N]CC(=O)CS(C)(=O)=O + [H] (hydrogen atom), 110.2
- C-H: CC(=O)N[CH]C(=O)CS(C)(=O)=O + [H] (hydrogen atom), 82.3
- C-H: CC(=O)NCC(=O)[CH]S(C)(=O)=O + [H] (hydrogen atom), 101.2
- C-H: [CH2]S(=O)(=O)CC(=O)CNC(C)=O + [H] (hydrogen atom), 104.8

O=NOc1ccc([N+](=O)[O-])cc1:

- N-O: [N]=O + [O]c1ccc([N+](=O)[O-])cc1, 21.6
- C-O: [O]N=O + O=[N+]([O-])c1cc[c]cc1, 73.1
- C-H: O=NOc1[c]cc([N+](=O)[O-])cc1 + [H] (hydrogen atom), 114.4
- C-H: O=NOc1c[c]c([N+](=O)[O-])cc1 + [H] (hydrogen atom), 115.7
- C-N: O=NOc1cc[c]cc1 + O=[N+][O-], 73.8

N#Cc1cc(Br)oc1C#N:

- C-C: [C]#N + N#Cc1[c]cc(Br)o1, 136.7
- C-Br: N#Cc1c[c]oc1C#N + [Br] (bromine atom), 85.9
- C-C: N#Cc1[c]oc(Br)c1 + [C]#N, 136.2
- C-H: N#Cc1[c]c(Br)oc1C#N + [H] (hydrogen atom), 123.3